## Calculated reaction thermochemistry (isolated molecules, 298.15 K, ±2 kJ/mol)

{"reaction": "C=CCC1CN1[Si](C)(C)C + Br = CC(Br)CC1CN1[Si](C)(C)C", "delta_h_kj_per_mol": -88.9, "gibbs_energy_of_reaction_kj_per_mol": -40.9, "log10_k": 7.2}
{"reaction": "C=CCC1CN1[Si](C)(C)C + Cl = C[Si](C)(C)N1CC1CCCCl", "delta_h_kj_per_mol": -61.8, "gibbs_energy_of_reaction_kj_per_mol": -17.4, "log10_k": 3.0}
{"reaction": "C=CCC1CN1[Si](C)(C)C + Cl = CC(Cl)CC1CN1[Si](C)(C)C", "delta_h_kj_per_mol": -80.7, "gibbs_energy_of_reaction_kj_per_mol": -33.5, "log10_k": 5.9}
{"reaction": "C=CCC1CN1[Si](C)(C)C + ClCl = C=CCC1(Cl)CN1[Si](C)(C)C + Cl", "delta_h_kj_per_mol": -134.0, "gibbs_energy_of_reaction_kj_per_mol": -130.7, "log10_k": 22.9}
{"reaction": "C=CCN1CC1 + C = C=CC + CN1CC1", "delta_h_kj_per_mol": 15.9, "gibbs_energy_of_reaction_kj_per_mol": 8.3, "log10_k": -1.5}
{"reaction": "C=CCN1CC1 + Br = BrCCCN1CC1", "delta_h_kj_per_mol": -76.7, "gibbs_energy_of_reaction_kj_per_mol": -30.6, "log10_k": 5.4}
{"reaction": "C=CCN1CC1 + Br = CC(Br)CN1CC1", "delta_h_kj_per_mol": -84.7, "gibbs_energy_of_reaction_kj_per_mol": -39.9, "log10_k": 7.0}
{"reaction": "C=CCN1CC1 + C = C=C + CCN1CC1", "delta_h_kj_per_mol": 17.8, "gibbs_energy_of_reaction_kj_per_mol": 14.8, "log10_k": -2.6}